# Conformers (computed, gas phase, atoms numbered as in the SMILES, hydrogens last, from a machine-learned potential, ±0.4 kJ/mol)

## COCCC(=N)c1ccncc1

{"conformer": "1", "shape": "C1-O2-C3-C4 179°; O2-C3-C4-C5 69°; C3-C4-C5-N6 -13°; C4-C5-C7-C8 10°; hydrogen bond N6-H···O2 2.22 Å", "energy_above_the_lowest_kj_per_mol": 0.00}
{"conformer": "2", "shape": "C1-O2-C3-C4 -176°; O2-C3-C4-C5 66°; C3-C4-C5-N6 69°; C4-C5-C7-C8 38°", "energy_above_the_lowest_kj_per_mol": 1.05}
{"conformer": "3", "shape": "C1-O2-C3-C4 175°; O2-C3-C4-C5 -64°; C3-C4-C5-N6 107°; C4-C5-C7-C8 -16°", "energy_above_the_lowest_kj_per_mol": 2.09}
{"conformer": "4", "shape": "C1-O2-C3-C4 -175°; O2-C3-C4-C5 66°; C3-C4-C5-N6 80°; C4-C5-C7-C8 16°", "energy_above_the_lowest_kj_per_mol": 3.39}
{"conformer": "5", "shape": "C1-O2-C3-C4 66°; O2-C3-C4-C5 48°; C3-C4-C5-N6 -118°; C4-C5-C7-C8 46°", "energy_above_the_lowest_kj_per_mol": 5.89}

## CSCOC1C[C@@H]2CCC[C@H]2C1

{"conformer": "1", "shape": "C1-S2-C3-O4 -63°; S2-C3-O4-C5 -70°; C3-O4-C5-C6 174°", "energy_above_the_lowest_kj_per_mol": 0.00}
{"conformer": "2", "shape": "C1-S2-C3-O4 -65°; S2-C3-O4-C5 -69°; C3-O4-C5-C6 -141°", "energy_above_the_lowest_kj_per_mol": 4.48}
{"conformer": "3", "shape": "C1-S2-C3-O4 65°; S2-C3-O4-C5 73°; C3-O4-C5-C6 150°", "energy_above_the_lowest_kj_per_mol": 5.30}

## CSCO[C@@H]1C[C@H]2CCC[C@H]2C1

{"conformer": "1", "shape": "C1-S2-C3-O4 64°; S2-C3-O4-C5 74°; C3-O4-C5-C6 -168°", "energy_above_the_lowest_kj_per_mol": 0.00}
{"conformer": "2", "shape": "C1-S2-C3-O4 64°; S2-C3-O4-C5 73°; C3-O4-C5-C6 -167°", "energy_above_the_lowest_kj_per_mol": 3.14}
{"conformer": "3", "shape": "C1-S2-C3-O4 -64°; S2-C3-O4-C5 -70°; C3-O4-C5-C6 -70°", "energy_above_the_lowest_kj_per_mol": 6.22}
{"conformer": "4", "shape": "C1-S2-C3-O4 -66°; S2-C3-O4-C5 173°; C3-O4-C5-C6 -173°", "energy_above_the_lowest_kj_per_mol": 8.04}
{"conformer": "5", "shape": "C1-S2-C3-O4 -67°; S2-C3-O4-C5 176°; C3-O4-C5-C6 -79°", "energy_above_the_lowest_kj_per_mol": 8.34}